Enthalpies of isomers, computed (isolated molecules, 298.15 K)

C3H5Br2N (±0.7 kJ/mol)

isomer,enthalpy above the lowest of these (kJ/mol)
BrC/C=N\CBr,12.8
BrC/C=N/CBr,0.0

C11H16O2 (±2 kJ/mol)

isomer,enthalpy above the lowest of these (kJ/mol)
CC#CCC(=O)C[C@H](O)C1CCC1,223.8
C=CC(C=C)C[C@H](C=C)CC(=O)O,112.7
CC(C)(C)CO/C=C/c1ccco1,110.2
CC(C)(C)[C@@H]1C=C[C@H](C(=O)O)C=C1,0.0

C5H7NO2S (±1.7 kJ/mol)

isomer,enthalpy above the lowest of these (kJ/mol)
O=[N+]([O-])C(=S)CC1CC1,411.0
NC(=O)C(=S)C[C@H]1CO1,118.1
CC(=O)NC(=C=O)CS,60.3
CC(=O)NCC(S)=C=O,45.7
CC(=O)C(=S)CC(N)=O,0.0

C13H19F2N5OS2 (±1.4 kJ/mol)

isomer,enthalpy above the lowest of these (kJ/mol)
CSc1nnc(C(F)F)nc1CC(=O)[C@]1(N)CSC[C@@H]1N(C)C,10.5
CSc1nnc(C(F)F)nc1CC(=O)[C@]1(N)CSC[C@H]1N(C)C,0.0

C9H17NO2 (±2 kJ/mol)

isomer,enthalpy above the lowest of these (kJ/mol)
CO[C@H]1CCN(C(C)C)C(=O)C1,51.9
CC(C)[C@H]1CCN(CO)C(=O)C1,0.0

C5H11FO2S (±1.7 kJ/mol)

isomer,enthalpy above the lowest of these (kJ/mol)
COC[C@H](F)C[S@](C)=O,133.6
CSCOCOCCF,104.8
C[S@](=O)[C@H](F)CCCO,90.4
CO[C@](O)(CCF)SC,44.7
CO[C@](O)(CF)CSC,42.5
CS(=O)(=O)CCCCF,28.9
C[C@H](CF)CS(C)(=O)=O,26.0
C[C@H](CCF)S(C)(=O)=O,25.3
CS[C@H](O)[C@@H](O)CCF,23.0
CC(C)(CF)S(C)(=O)=O,15.0
C[C@H](F)CCS(C)(=O)=O,9.8
CC(C)(F)CS(C)(=O)=O,0.0

C12H15N3O4 (±1.2 kJ/mol)

isomer,enthalpy above the lowest of these (kJ/mol)
NC(=O)Oc1ccccc1/N=N/[C@H]1CCOC[C@H]1O,18.2
NC(=O)Oc1ccccc1/N=N/[C@H]1CCOC[C@@H]1O,0.0

C4H7NO4S (±1.9 kJ/mol)

isomer,enthalpy above the lowest of these (kJ/mol)
C[S@](=O)[C@H](O)/C=C/[N+](=O)[O-],445.9
CS(=O)(=O)/C=C/C[N+](=O)[O-],411.1
O=C(C[C@H](O)S)C[N+](=O)[O-],340.7
N[C@H](S)C(=O)OCC(=O)O,0.0